# Enthalpies of isomers (computed, gas phase, 298.15 K)

## C15H25N3O2S (±1.3 kJ/mol)

| isomer | ΔH relative to the lowest isomer listed (kJ/mol) |
| --- | --- |
| CO[C@@H]1[C@@H]2CS[C@](NC(C)=O)(C(C)C)[C@H]2CC[C@@]1(N)C#N | 0 |
| CO[C@@H]1[C@@H]2CS[C@@](NC(C)=O)(C(C)C)[C@@H]2CC[C@]1(N)C#N | 3 |
| CO[C@@H]1[C@@H]2CS[C@](NC(C)=O)(C(C)C)[C@@H]2CC[C@@]1(N)C#N | 3 |
| CO[C@@H]1[C@@H]2CS[C@](NC(C)=O)(C(C)C)[C@@H]2CC[C@]1(N)C#N | 18 |

## C10H9N3O2 (±3 kJ/mol)

| isomer | ΔH relative to the lowest isomer listed (kJ/mol) |
| --- | --- |
| CC(=O)Nc1nc2ccc(C=O)cc2[nH]1 | 0 |
| O=C(O)Cc1cc(-c2ccncc2)n[nH]1 | 89 |
| Cc1cccn1C(=O)Oc1cnccn1 | 138 |
| O=C(C/C=N\O)c1ccc2[nH]ccc2n1 | 255 |
| N#C/C=N\OC(=O)Cc1ccc(N)cc1 | 287 |
| O=[N+]([O-])c1ccc2nc(C3CC3)[nH]c2c1 | 383 |
| O=[N+]([O-])c1cc(Cc2ccccc2)[nH]n1 | 415 |
| N#CC[N@@]1C[C@@H]1c1ccc([N+](=O)[O-])cc1 | 509 |

## C10H9F3O3 (±1.1 kJ/mol)

| isomer | ΔH relative to the lowest isomer listed (kJ/mol) |
| --- | --- |
| C=CO[C@@H](/C=C/c1ccco1)OC(F)(F)F | 0 |
| C=CO[C@@H](/C=C\c1ccco1)OC(F)(F)F | 6 |

## C9H18N2O (±0.9 kJ/mol)

| isomer | ΔH relative to the lowest isomer listed (kJ/mol) |
| --- | --- |
| C[C@@H]1OCNC[C@H]2CCCN[C@H]21 | 0 |
| C[C@@H]1OCNC[C@H]2CCCN[C@@H]21 | 16 |
| C[C@@H]1OCNC[C@@H]2CCCN[C@H]21 | 18 |
| C[C@@H]1OCNC[C@@H]2CCCN[C@@H]21 | 27 |

## C13H17BFNO2 (±1.2 kJ/mol)

| isomer | ΔH relative to the lowest isomer listed (kJ/mol) |
| --- | --- |
| OB(O)N1[C@@H](F)[C@@H](Cc2ccccc2)C[C@@H]2C[C@@H]21 | 0 |
| OB(O)N1[C@@H]2C[C@@H]2C[C@@H](Cc2ccccc2)[C@@H]1F | 15 |

## C6H10O (±0.7 kJ/mol)

| isomer | ΔH relative to the lowest isomer listed (kJ/mol) |
| --- | --- |
| C=C[C@@H]1C[C@@H]1CO | 0 |
| C=C[C@@H]1C[C@H]1CO | 3 |

## C9H11NO (±0.9 kJ/mol)

| isomer | ΔH relative to the lowest isomer listed (kJ/mol) |
| --- | --- |
| CC(=O)/C=C/[C@@H]1C[C@H]1CC#N | 0 |
| CC(=O)/C=C/[C@@H]1C[C@@H]1CC#N | 3 |
| CC(=O)/C=C\[C@@H]1C[C@H]1CC#N | 4 |
| CC(=O)/C=C\[C@@H]1C[C@@H]1CC#N | 10 |

## C6H8F3NO3S (±3 kJ/mol)

| isomer | ΔH relative to the lowest isomer listed (kJ/mol) |
| --- | --- |
| CS(=O)(=O)N1C[C@@H](C(F)(F)F)CC1=O | 0 |
| CS(=O)(=O)[C@@H]1CC(=O)N(C(F)(F)F)C1 | 20 |